Computed conformers (gas phase, atoms numbered as in the SMILES, hydrogens last, machine-learned potential, ±0.1 kcal/mol)

Cc1ccc([C@@H]2O[C@@H]2CC#N)cc1

{"conformer": "1", "shape": "C4-C5-C6-O7 172°; O7-C8-C9-C10 -164°", "delta_e_kcal_per_mol": 0.00}
{"conformer": "2", "shape": "C4-C5-C6-O7 177°; O7-C8-C9-C10 79°", "delta_e_kcal_per_mol": 0.65}
{"conformer": "3", "shape": "C4-C5-C6-O7 178°; O7-C8-C9-C10 76°", "delta_e_kcal_per_mol": 0.67}

Cc1ccc([C@@H]2O[C@@H]2CF)cc1

{"conformer": "1", "shape": "C4-C5-C6-O7 -7°; O7-C8-C9-F10 -168°", "delta_e_kcal_per_mol": 0.00}
{"conformer": "2", "shape": "C4-C5-C6-O7 -7°; O7-C8-C9-F10 -46°", "delta_e_kcal_per_mol": 3.13}

Cc1ccc([C@@H]2O[C@H]2S)cc1

{"conformer": "1", "shape": "C4-C5-C6-O7 -163°; O7-C8-S9-H19 50°", "delta_e_kcal_per_mol": 0.00}
{"conformer": "2", "shape": "C4-C5-C6-O7 -163°; O7-C8-S9-H19 172°", "delta_e_kcal_per_mol": 0.96}

Cl[C@@H]1O[C@@H]1C1CC1

{"conformer": "1", "shape": "O3-C4-C5-C6 100°", "delta_e_kcal_per_mol": 0.00}
{"conformer": "2", "shape": "O3-C4-C5-C6 -12°", "delta_e_kcal_per_mol": 0.39}
{"conformer": "3", "shape": "O3-C4-C5-C6 -116°", "delta_e_kcal_per_mol": 3.16}

14
Cl[C@@H]1O[C@@H]1C1CC1 conformer 1, 0.00 kcal/mol
Cl -0.15 -2.96 0.73
C 0.96 -1.65 1.07
O 0.54 -0.69 2.00
C 0.69 -0.29 0.61
C -0.53 0.08 -0.13
C -0.84 1.54 -0.29
C -0.36 0.75 -1.47
H 1.96 -2.04 1.20
H 1.55 0.35 0.44
H -1.37 -0.59 -0.01
H -1.88 1.84 -0.26
H -0.16 2.25 0.15
H -1.07 0.49 -2.24
H 0.65 0.92 -1.81

14
Cl[C@@H]1O[C@@H]1C1CC1 conformer 2, 0.39 kcal/mol
Cl -0.46 2.43 1.20
C -1.03 1.73 -0.30
O -1.69 0.50 -0.24
C -0.40 0.56 -0.89
C 0.71 -0.19 -0.25
C 0.57 -0.75 1.13
C 0.54 -1.68 -0.05
H -1.51 2.49 -0.91
H -0.47 0.46 -1.97
H 1.69 0.15 -0.55
H -0.37 -0.56 1.63
H 1.44 -0.74 1.76
H 1.39 -2.31 -0.23
H -0.42 -2.10 -0.32

14
Cl[C@@H]1O[C@@H]1C1CC1 conformer 3, 3.16 kcal/mol
Cl 0.62 0.77 -2.29
C -0.54 -0.46 -1.79
O -1.73 -0.04 -1.22
C -0.81 -0.82 -0.40
C -0.25 -0.22 0.84
C 1.22 0.05 1.00
C 0.24 1.19 0.95
H -0.62 -1.20 -2.57
H -1.15 -1.84 -0.26
H -0.74 -0.61 1.72
H 1.68 -0.20 1.94
H 1.84 -0.09 0.13
H 0.02 1.70 1.88
H 0.22 1.80 0.07